Dissociation curves (calculated, gas phase, molecules kept rigid in the shapes that they have in contact, zero with the same shapes far apart, ±0.1 kcal/mol)

acetylene, C#C and neopentane, CC(C)(C)C, C···C

distance (Å): interaction energy (kcal/mol)
3.53: -0.7
3.73: -1.1
3.93: -1.2
4.13: -1.1
4.33: -1.0
4.63: -0.8
4.93: -0.6
5.43: -0.4
5.93: -0.2
6.93: -0.1
7.93: 0.0
9.93: 0.0

tetrahydrofuran, C1CCOC1 and sulfur dioxide, O=S=O, O···S

2.17: -3.1
2.37: -7.4
2.57: -8.4
2.77: -7.9
2.97: -6.9
3.27: -5.2
3.57: -3.8
4.07: -2.2
4.57: -1.4
5.57: -0.6
6.57: -0.3
8.57: -0.1

NBCBr and bromomethane, CBr, H···Br

2.32: -3.0
2.52: -4.6
2.72: -5.0
2.92: -4.7
3.12: -4.3
3.42: -3.5
3.72: -2.8
4.22: -1.8
4.72: -1.2
5.72: -0.6
6.72: -0.3
8.72: -0.1